# Interaction energies of C[NH3+] (methylammonium) and C1CCOC1 (tetrahydrofuran), H···O (calculated, gas phase, molecules kept rigid in the shapes that they have in contact, zero with the same shapes far apart, machine-learned potential, ±0.1 kcal/mol)

distance (Å)	energy (kcal/mol)
1.17	-11.9
1.37	-24.0
1.57	-26.5
1.77	-25.2
1.97	-22.5
2.27	-18.3
2.57	-14.7
3.07	-10.5
3.57	-7.8
4.57	-4.8
5.57	-3.3
7.57	-1.8